## Electron affinities of radicals, computed (gas phase, 298.15 K, ±2 kJ/mol)

radical: anion, electron affinity (kJ/mol)
- [C]#CCC=COCCN: [C-]#CCC=COCCN, 291
- C#CCC=COCC[NH]: C#CCC=COCC[NH-], 99